Geometry (calculated, gas phase, Å, at the energy minimum):

33
C10H20NOP
H -2.33 2.66 -2.03
C 4.43 -2.73 0.30
H 2.23 0.85 -0.19
H 3.98 -3.51 -0.31
H -3.89 0.67 -1.30
H -4.90 1.75 -0.30
C 1.25 0.40 -0.33
H -0.29 -2.35 1.07
H -1.52 3.79 -0.93
H 0.27 1.75 1.03
H 5.24 -2.26 -0.25
H 1.98 -2.56 -0.37
C -1.34 -0.49 0.73
P -2.57 1.97 0.32
N 2.18 -1.81 0.26
H 0.23 2.27 -0.65
H 1.29 -0.53 1.60
C -0.22 -1.49 0.41
H -0.34 -1.85 -0.62
H -4.29 0.24 0.38
C 3.45 -1.66 0.72
H -2.31 -0.98 0.59
C -1.24 0.76 -0.14
C -4.05 1.07 -0.29
H -1.27 -0.20 1.78
C -2.40 3.17 -1.07
H -1.40 0.48 -1.19
H 1.17 0.09 -1.37
H 4.86 -3.18 1.20
O 3.78 -0.73 1.44
C 1.14 -0.84 0.56
H -3.27 3.82 -1.07
C 0.14 1.40 0.00

Structure: CC(=O)N[C@@H]1CC[C@@H](P(C)C)CC1